## Proton affinities (calculated, isolated molecules, 298.15 K, machine-learned potential, ±0.5 kcal/mol)

### CN(C)c1cccc(C=CN)c1

| ion formed | atom | proton affinity (kcal/mol) |
| --- | --- | --- |
| C[NH+](C)c1cccc(C=CN)c1 | N | 229.0 |
| CN(C)c1cccc(C=C[NH3+])c1 | N | 216.6 |

### COC(CCCO)OC

| ion formed | atom | proton affinity (kcal/mol) |
| --- | --- | --- |
| COC(CCCO)[OH+]C | O | 216.0 |

### CC(=O)NCC=CCCO

| ion formed | atom | proton affinity (kcal/mol) |
| --- | --- | --- |
| CC(=[OH+])NCC=CCCO | O | 226.4 |